# Conformers (computed, gas phase, atoms numbered as in the SMILES, hydrogens last, from a machine-learned potential, ±0.1 kcal/mol)

## O=C(OC1CCCC1)c1cccc(OC(F)(F)F)c1

{"conformer": "1", "shape": "O1-C2-O3-C4 2°; C2-O3-C4-C5 -168°; O1-C2-C9-C10 1°; C12-C13-O14-C15 -96°; C13-O14-C15-F16 179°", "energy_above_the_lowest_kcal_per_mol": 0.00}
{"conformer": "2", "shape": "O1-C2-O3-C4 -1°; C2-O3-C4-C5 -83°; O1-C2-C9-C10 -1°; C12-C13-O14-C15 -95°; C13-O14-C15-F16 60°", "energy_above_the_lowest_kcal_per_mol": 0.04}
{"conformer": "3", "shape": "O1-C2-O3-C4 0°; C2-O3-C4-C5 170°; O1-C2-C9-C10 -179°; C12-C13-O14-C15 -91°; C13-O14-C15-F16 180°", "energy_above_the_lowest_kcal_per_mol": 0.19}
{"conformer": "4", "shape": "O1-C2-O3-C4 -1°; C2-O3-C4-C5 -82°; O1-C2-C9-C10 178°; C12-C13-O14-C15 179°; C13-O14-C15-F16 -61°", "energy_above_the_lowest_kcal_per_mol": 0.50}
{"conformer": "5", "shape": "O1-C2-O3-C4 1°; C2-O3-C4-C5 -167°; O1-C2-C9-C10 2°; C12-C13-O14-C15 1°; C13-O14-C15-F16 -61°", "energy_above_the_lowest_kcal_per_mol": 0.54}

## O=C(OC1CCCC1)n1cncn1

{"conformer": "1", "shape": "O1-C2-O3-C4 1°; C2-O3-C4-C5 79°; O1-C2-N9-C10 1°", "energy_above_the_lowest_kcal_per_mol": 0.00}
{"conformer": "2", "shape": "O1-C2-O3-C4 -2°; C2-O3-C4-C5 -82°; O1-C2-N9-C10 -1°", "energy_above_the_lowest_kcal_per_mol": 0.04}
{"conformer": "3", "shape": "O1-C2-O3-C4 -2°; C2-O3-C4-C5 164°; O1-C2-N9-C10 -1°", "energy_above_the_lowest_kcal_per_mol": 0.08}
{"conformer": "4", "shape": "O1-C2-O3-C4 -1°; C2-O3-C4-C5 167°; O1-C2-N9-C10 0°", "energy_above_the_lowest_kcal_per_mol": 1.14}
{"conformer": "5", "shape": "O1-C2-O3-C4 -1°; C2-O3-C4-C5 -82°; O1-C2-N9-C10 180°", "energy_above_the_lowest_kcal_per_mol": 1.30}

## O=C(O[C@H]1CCC[C@H]1C(=O)Nc1ncco1)c1cc[nH]n1

{"conformer": "1", "shape": "O1-C2-O3-C4 -19°; C2-O3-C4-C5 92°; C7-C8-C9-O10 -114°; C8-C9-N11-C12 -174°; C9-N11-C12-N13 -169°; hydrogen bond N11-H···N21 2.02 Å", "energy_above_the_lowest_kcal_per_mol": 0.00}
{"conformer": "2", "shape": "O1-C2-O3-C4 -24°; C2-O3-C4-C5 125°; C7-C8-C9-O10 6°; C8-C9-N11-C12 176°; C9-N11-C12-N13 168°; hydrogen bond N11-H···N21 1.93 Å", "energy_above_the_lowest_kcal_per_mol": 0.93}
{"conformer": "3", "shape": "O1-C2-O3-C4 0°; C2-O3-C4-C5 160°; C7-C8-C9-O10 22°; C8-C9-N11-C12 -13°; C9-N11-C12-N13 15°", "energy_above_the_lowest_kcal_per_mol": 0.98}
{"conformer": "4", "shape": "O1-C2-O3-C4 -1°; C2-O3-C4-C5 161°; C7-C8-C9-O10 22°; C8-C9-N11-C12 -22°; C9-N11-C12-N13 -161°", "energy_above_the_lowest_kcal_per_mol": 3.29}
{"conformer": "5", "shape": "O1-C2-O3-C4 -3°; C2-O3-C4-C5 77°; C7-C8-C9-O10 -136°; C8-C9-N11-C12 173°; C9-N11-C12-N13 -147°", "energy_above_the_lowest_kcal_per_mol": 4.00}

## O=C(O[C@H]1CCC[C@@H]1C(=O)Nc1ncco1)c1cc[nH]n1

{"conformer": "1", "shape": "O1-C2-O3-C4 1°; C2-O3-C4-C5 169°; C7-C8-C9-O10 -2°; C8-C9-N11-C12 178°; C9-N11-C12-N13 -168°; hydrogen bond N11-H···O1 1.91 Å", "energy_above_the_lowest_kcal_per_mol": 0.00}
{"conformer": "2", "shape": "O1-C2-O3-C4 2°; C2-O3-C4-C5 172°; C7-C8-C9-O10 -9°; C8-C9-N11-C12 177°; C9-N11-C12-N13 0°; hydrogen bond N11-H···O1 1.95 Å", "energy_above_the_lowest_kcal_per_mol": 0.81}
{"conformer": "3", "shape": "O1-C2-O3-C4 -2°; C2-O3-C4-C5 167°; C7-C8-C9-O10 -47°; C8-C9-N11-C12 16°; C9-N11-C12-N13 -20°", "energy_above_the_lowest_kcal_per_mol": 1.30}
{"conformer": "4", "shape": "O1-C2-O3-C4 -2°; C2-O3-C4-C5 174°; C7-C8-C9-O10 -57°; C8-C9-N11-C12 14°; C9-N11-C12-N13 -31°", "energy_above_the_lowest_kcal_per_mol": 1.44}

## O=C(O[C@H]1CCC[C@H]1/C=N/O)[C@]12CCO[C@H]1CCOC2

{"conformer": "1", "shape": "O1-C2-O3-C4 -2°; C2-O3-C4-C5 79°; C7-C8-C9-N10 -129°; C9-N10-O11-H30 180°; O1-C2-C12-C13 -82°; C2 on C12 axial; C13 on C12 equatorial; O15 on C16 axial", "energy_above_the_lowest_kcal_per_mol": 0.00}
{"conformer": "2", "shape": "O1-C2-O3-C4 -4°; C2-O3-C4-C5 157°; C7-C8-C9-N10 8°; C9-N10-O11-H30 177°; O1-C2-C12-C13 -15°; C2 on C12 equatorial; C13 on C12 axial; O15 on C16 equatorial", "energy_above_the_lowest_kcal_per_mol": 0.17}
{"conformer": "3", "shape": "O1-C2-O3-C4 -5°; C2-O3-C4-C5 159°; C7-C8-C9-N10 -120°; C9-N10-O11-H30 -180°; O1-C2-C12-C13 -21°; C2 on C12 axial; C13 on C12 equatorial; O15 on C16 axial", "energy_above_the_lowest_kcal_per_mol": 0.45}
{"conformer": "4", "shape": "O1-C2-O3-C4 -1°; C2-O3-C4-C5 81°; C7-C8-C9-N10 -122°; C9-N10-O11-H30 180°; O1-C2-C12-C13 169°; C2 on C12 equatorial; C13 on C12 axial; O15 on C16 equatorial", "energy_above_the_lowest_kcal_per_mol": 1.29}
{"conformer": "5", "shape": "O1-C2-O3-C4 -6°; C2-O3-C4-C5 173°; C7-C8-C9-N10 -116°; C9-N10-O11-H30 -177°; O1-C2-C12-C13 -145°; C2 on C12 equatorial; C13 on C12 axial; O15 on C16 equatorial", "energy_above_the_lowest_kcal_per_mol": 2.79}

## O=C(O[C@H]1CCC[C@H]1/C=N\O)[C@@]12CCO[C@@H]1CCOC2

{"conformer": "1", "shape": "O1-C2-O3-C4 -5°; C2-O3-C4-C5 160°; C7-C8-C9-N10 -155°; C9-N10-O11-H30 174°; O1-C2-C12-C13 47°; C2 on C12 axial; C13 on C12 equatorial; O15 on C16 axial", "energy_above_the_lowest_kcal_per_mol": 0.00}
{"conformer": "2", "shape": "O1-C2-O3-C4 7°; C2-O3-C4-C5 79°; C7-C8-C9-N10 -82°; C9-N10-O11-H30 -178°; O1-C2-C12-C13 174°; C2 on C12 equatorial; C13 on C12 axial; O15 on C16 equatorial", "energy_above_the_lowest_kcal_per_mol": 0.04}
{"conformer": "3", "shape": "O1-C2-O3-C4 -10°; C2-O3-C4-C5 148°; C7-C8-C9-N10 -161°; C9-N10-O11-H30 -178°; O1-C2-C12-C13 35°; C2 on C12 equatorial; C13 on C12 axial; O15 on C16 equatorial", "energy_above_the_lowest_kcal_per_mol": 0.19}
{"conformer": "4", "shape": "O1-C2-O3-C4 4°; C2-O3-C4-C5 70°; C7-C8-C9-N10 -85°; C9-N10-O11-H30 -178°; O1-C2-C12-C13 36°; C2 on C12 axial; C13 on C12 equatorial; O15 on C16 axial", "energy_above_the_lowest_kcal_per_mol": 0.71}
{"conformer": "5", "shape": "O1-C2-O3-C4 -7°; C2-O3-C4-C5 170°; C7-C8-C9-N10 28°; C9-N10-O11-H30 -178°; O1-C2-C12-C13 -122°; C2 on C12 axial; C13 on C12 equatorial; O15 on C16 axial", "energy_above_the_lowest_kcal_per_mol": 1.58}